Deprotonation enthalpies, computed (gas phase, 298.15 K, from a machine-learned potential, ±0.5 kcal/mol):

**NCC(CB(O)O)c1ccc(N)cc1**

ion formed	atom	deprotonation enthalpy (kcal/mol)
[NH-]c1ccc(C(CN)CB(O)O)cc1	N	358.4
NCC(CB([O-])O)c1ccc(N)cc1	O	362.1

**CC(=O)NC1CCN(C2CC2)C1**

ion formed	atom	deprotonation enthalpy (kcal/mol)
CC(=O)[N-]C1CCN(C2CC2)C1	N	357.5
[CH2-]C(=O)NC1CCN(C2CC2)C1	C	375.7

**CC(=O)CNC(=O)CC1CC1**

ion formed	atom	deprotonation enthalpy (kcal/mol)
CC(=O)C[N-]C(=O)CC1CC1	N	350.4
CC(=O)[CH-]NC(=O)CC1CC1	C	352.6
[CH2-]C(=O)CNC(=O)CC1CC1	C	355.4
CC(=O)CNC(=O)[CH-]C1CC1	C	367.3

**O=C(Cc1ncno1)NC1CCC2CSCCC21**

ion formed	atom	deprotonation enthalpy (kcal/mol)
O=C([CH-]c1ncno1)NC1CCC2CSCCC21	C	335.5
O=C(Cc1ncno1)[N-]C1CCC2CSCCC21	N	345.1

**CSc1nc(CO)c[nH]1**

ion formed	atom	deprotonation enthalpy (kcal/mol)
CSc1nc(CO)c[n-]1	N	339.4
CSc1nc(C[O-])c[nH]1	O	374.3

**COC(=O)C1(C(=O)C2CCCC2)CN1**

ion formed	atom	deprotonation enthalpy (kcal/mol)
COC(=O)C1(C(=O)[C-]2CCCC2)CN1	C	355.8
COC(=O)C1(C(=O)C2CCCC2)C[N-]1	N	367.8

**CC(C)(C)N1CC(CN)CC1=O**

ion formed	atom	deprotonation enthalpy (kcal/mol)
CC(C)(C)N1CC(CN)[CH-]C1=O	C	370.5
CC(C)(C)N1CC(C[NH-])CC1=O	N	385.9